Bonds broken and formed, computed (gas phase, 298.15 K, bond dissociation enthalpies in kJ/mol, ±2 kJ/mol):

CCC=CCOC(C)=O + hydrogen chloride (Cl) -> CC(=O)OCCl + 1-butene (C=CCC); broken C-C in CCC=CCOC(C)=O 420.9, Cl-H in hydrogen chloride (Cl) 431.1; formed C-Cl in CC(=O)OCCl 338.4, C-H in 1-butene (C=CCC) 466.1; ΔH 852.0 - 804.5 = 47.5 kJ/mol

CC(=O)ON=Cc1ccncc1 + ammonia (N) -> NN=Cc1ccncc1 + acetic acid (CC(=O)O); broken N-O in CC(=O)ON=Cc1ccncc1 216.5, N-H in ammonia (N) 448.6; formed N-N in NN=Cc1ccncc1 271.8, O-H in acetic acid (CC(=O)O) 457.3; ΔH 665.1 - 729.1 = -64.0 kJ/mol

COC(=O)c1nccc(O)n1 + hydrogen sulfide (S) -> COC(=O)S + Oc1ccncn1; broken C-C in COC(=O)c1nccc(O)n1 410.0, S-H in hydrogen sulfide (S) 380.5; formed C-S in COC(=O)S 331.8, C-H in Oc1ccncn1 456.4; ΔH 790.5 - 788.2 = 2.3 kJ/mol